Calculated positions (Å) and forces (kJ/mol/Å, ±0.9), distorted molecules. Atoms in the order of the SMILES, hydrogens last

# C=C(C)C[C@@H](OC(C)=O)OC(F)(F)F

Energy above the relaxed shape: 628.5 kJ/mol

C1: at (0.634, -1.227, -2.503); force (702.2, 596.3, 499.5)
C2: at (1.232, -0.839, -1.219); force (-202.0, -57.6, -368.5)
C3: at (2.343, 0.107, -1.191); force (-124.3, -27.7, 730.4)
C4: at (0.746, -1.292, 0.167); force (-495.1, -228.5, -623.3)
C5: at (0.046, -0.360, 1.005); force (38.1, 501.2, -572.8)
O6: at (-1.280, 0.045, 0.070); force (263.2, 161.9, 216.6)
C7: at (-1.285, 1.453, -0.310); force (1437.2, -486.7, 437.6)
C8: at (-2.410, 1.611, -0.892); force (-851.0, 271.0, -560.6)
O9: at (-0.163, 2.058, -0.187); force (-473.0, -78.5, -45.0)
O10: at (-0.405, -0.900, 2.055); force (-185.2, -639.6, 184.2)
C11: at (-0.694, -0.317, 3.143); force (216.1, 557.9, 61.1)
F12: at (-1.446, 0.756, 2.816); force (-4.2, 31.9, 94.1)
F13: at (-1.268, -0.935, 4.089); force (-31.7, -154.0, 40.7)
F14: at (0.558, 0.174, 3.602); force (-169.2, -21.2, 47.7)
H15: at (-0.051, -1.859, -2.448); force (-579.2, -513.3, -3.2)
H16: at (0.945, -0.744, -3.406); force (24.3, -6.5, -22.1)
H17: at (3.227, -0.353, -0.695); force (-52.9, -5.6, 35.3)
H18: at (2.030, 0.974, -0.461); force (85.2, -102.6, -182.2)
H19: at (2.755, 0.323, -2.027); force (176.3, 219.4, -564.7)
H20: at (1.505, -1.691, 0.639); force (363.6, -223.8, 251.5)
H21: at (-0.066, -2.096, -0.186); force (170.0, 102.0, 135.9)
H22: at (0.771, 0.505, 1.085); force (-175.4, -17.5, 61.3)
H23: at (-3.057, 1.669, -0.023); force (-141.7, -128.6, -37.6)
H24: at (-2.616, 1.048, -1.936); force (17.4, 72.6, 303.1)
H25: at (-2.469, 2.634, -1.103); force (-8.7, 177.6, -119.0)

# OB(O)[C@@H](Cl)Cc1ccccc1

Energy above the relaxed shape: 43.3 kJ/mol

O1: at (2.663, -0.799, -1.168); force (182.3, -342.8, -84.3)
B2: at (1.872, 0.199, -1.419); force (-90.1, 300.8, 105.4)
O3: at (1.300, 0.365, -2.605); force (-97.0, 46.2, -112.4)
C4: at (1.753, 1.288, -0.204); force (-130.7, -176.3, -64.3)
Cl5: at (0.755, 2.678, -0.768); force (14.9, 0.4, 26.0)
C6: at (1.147, 0.609, 1.068); force (-84.3, 123.8, -117.0)
C7: at (-0.224, 0.008, 0.844); force (-20.1, 139.4, 68.2)
C8: at (-1.410, 0.760, 1.085); force (199.8, 73.0, 9.3)
C9: at (-2.627, 0.221, 0.835); force (-191.9, -133.0, -33.3)
C10: at (-2.742, -1.114, 0.375); force (44.2, 24.0, -20.5)
C11: at (-1.548, -1.836, 0.122); force (-322.7, -34.2, 26.9)
C12: at (-0.344, -1.280, 0.400); force (152.8, -61.9, -47.3)
H13: at (2.745, -1.409, -1.952); force (-8.3, 89.5, 127.8)
H14: at (0.745, 1.164, -2.642); force (35.0, -45.9, 5.4)
H15: at (2.722, 1.641, 0.038); force (81.1, 59.5, 20.3)
H16: at (1.081, 1.388, 1.797); force (-7.8, 36.3, 69.3)
H17: at (1.856, -0.106, 1.400); force (58.9, -80.4, 25.6)
H18: at (-1.331, 1.796, 1.444); force (4.3, -53.9, -16.4)
H19: at (-3.554, 0.777, 1.003); force (45.5, -6.6, 0.7)
H20: at (-3.744, -1.558, 0.200); force (90.1, 31.4, 10.0)
H21: at (-1.698, -2.856, -0.204); force (46.5, -3.2, -9.8)
H22: at (0.550, -1.870, 0.216); force (-2.6, 13.9, 10.4)

# C[S@@](=O)CC[C@@H](Cl)[C@H]1CO1

Energy above the relaxed shape: 34.5 kJ/mol

C1: at (-0.162, 1.793, 3.012); force (-0.9, 1.1, -2.5)
S2: at (-0.941, 0.760, 1.770); force (1.3, 3.9, -7.1)
O3: at (-1.173, 1.615, 0.578); force (-3.1, 1.6, 0.0)
C4: at (0.512, -0.260, 1.424); force (-63.9, 345.2, -458.6)
C5: at (0.282, -1.070, 0.154); force (-0.8, 6.5, -7.8)
C6: at (0.613, -0.291, -1.112); force (-0.3, -2.6, -0.7)
Cl7: at (2.392, -0.035, -1.203); force (0.3, -0.3, -0.1)
C8: at (0.162, -1.014, -2.339); force (0.3, 2.8, -0.1)
C9: at (-1.146, -0.696, -2.913); force (-2.1, 0.2, 1.4)
O10: at (0.063, -0.236, -3.522); force (0.3, -0.4, -0.8)
H11: at (0.155, 1.174, 3.849); force (0.9, -1.4, 1.8)
H12: at (0.683, 2.305, 2.557); force (0.4, 0.5, -0.3)
H13: at (-0.906, 2.513, 3.341); force (-0.8, -0.4, 0.6)
H14: at (1.384, 0.388, 1.324); force (-3.6, 3.9, -7.8)
H15: at (0.625, -0.827, 2.191); force (70.9, -359.6, 481.6)
H16: at (0.889, -1.976, 0.180); force (-0.3, 0.5, 1.0)
H17: at (-0.765, -1.383, 0.095); force (0.2, 0.4, -0.3)
H18: at (0.168, 0.700, -1.085); force (-0.2, 0.3, 0.7)
H19: at (0.577, -2.006, -2.486); force (0.7, -1.7, -0.1)
H20: at (-1.681, -1.453, -3.470); force (0.0, 0.1, -0.2)
H21: at (-1.745, 0.079, -2.448); force (0.8, -0.6, -0.5)

# O=C(O)CCc1cccc(O)c1

Energy above the relaxed shape: 14.1 kJ/mol

O1: at (0.601, 1.029, -2.517); force (-0.5, -0.6, -1.6)
C2: at (-0.473, 0.488, -2.468); force (-0.4, 5.6, 8.9)
O3: at (-1.600, 1.076, -2.916); force (1.1, 2.1, -1.5)
C4: at (-0.737, -0.902, -1.956); force (13.6, 197.4, 263.9)
C5: at (0.341, -1.386, -0.989); force (-1.1, 4.6, 4.2)
C6: at (0.272, -0.678, 0.339); force (5.1, 3.9, -0.3)
C7: at (-0.610, -1.116, 1.325); force (-1.0, -3.6, 0.2)
C8: at (-0.700, -0.437, 2.535); force (-1.3, 0.0, 0.9)
C9: at (0.081, 0.684, 2.779); force (0.2, 1.8, 3.5)
C10: at (0.961, 1.121, 1.795); force (-0.5, 1.7, 0.8)
O11: at (1.712, 2.226, 2.071); force (-0.2, -0.6, 0.1)
C12: at (1.058, 0.447, 0.583); force (-2.8, -4.3, 1.0)
H13: at (-1.338, 1.942, -3.255); force (-0.5, -1.4, 0.0)
H14: at (-1.724, -0.925, -1.497); force (-0.4, 4.5, 6.2)
H15: at (-0.777, -1.496, -2.767); force (-12.6, -210.9, -281.5)
H16: at (1.319, -1.236, -1.445); force (-1.1, -0.2, 0.8)
H17: at (0.207, -2.456, -0.834); force (-0.2, -0.6, -0.6)
H18: at (-1.219, -1.994, 1.149); force (0.5, 1.1, 0.3)
H19: at (-1.383, -0.784, 3.298); force (0.3, -0.1, -0.2)
H20: at (0.023, 1.222, 3.714); force (0.6, -1.3, -2.7)
H21: at (2.261, 2.424, 1.310); force (0.2, 0.2, -0.4)
H22: at (1.735, 0.803, -0.184); force (1.3, 0.6, -1.8)

# CC#Cc1cc(C2CC2)[nH]n1

Energy above the relaxed shape: 38.2 kJ/mol

C1: at (-1.271, -2.520, -4.174); force (133.7, 57.4, -24.1)
C2: at (-1.013, -1.907, -2.866); force (-86.9, -138.6, -285.0)
C3: at (-0.910, -1.426, -1.795); force (62.4, 154.5, 382.5)
C4: at (-0.699, -0.855, -0.461); force (-23.8, -40.1, -233.0)
C5: at (-0.102, 0.403, -0.190); force (37.0, 28.4, -191.4)
C6: at (-0.136, 0.530, 1.140); force (-60.9, -122.7, 239.4)
C7: at (0.312, 1.548, 2.095); force (157.8, 74.0, -26.5)
C8: at (1.497, 2.467, 1.666); force (-130.4, -35.6, 94.0)
C9: at (1.710, 1.419, 2.716); force (8.0, -46.5, 63.5)
N10: at (-0.722, -0.648, 1.616); force (41.2, 111.3, -245.2)
N11: at (-1.103, -1.495, 0.614); force (42.8, 57.9, 112.0)
H12: at (-1.828, -1.872, -4.825); force (-36.6, 48.5, -7.7)
H13: at (-0.297, -2.645, -4.689); force (-54.5, -33.5, 25.1)
H14: at (-1.816, -3.443, -4.127); force (1.6, -49.3, 25.0)
H15: at (0.323, 1.102, -0.920); force (-37.1, -45.1, 45.4)
H16: at (-0.436, 2.028, 2.707); force (-8.9, -6.8, 0.5)
H17: at (1.882, 2.288, 0.693); force (27.1, -1.2, -54.9)
H18: at (1.381, 3.508, 1.976); force (29.7, -41.7, -13.3)
H19: at (2.287, 0.483, 2.488); force (-60.6, 116.3, 10.7)
H20: at (1.812, 1.778, 3.761); force (-5.1, -38.4, -85.3)
H21: at (-0.880, -0.881, 2.542); force (-36.5, -48.8, 168.2)

# C[S@@](=O)[C@@H](O)/C=C/C(=O)CN

Energy above the relaxed shape: 107.8 kJ/mol

C1: at (0.127, 2.378, 1.568); force (203.4, 125.2, -246.7)
S2: at (-1.628, 2.289, 1.714); force (-13.4, 93.7, -81.6)
O3: at (-2.131, 3.561, 1.055); force (12.4, -77.3, 47.9)
C4: at (-1.873, 1.116, 0.327); force (-38.6, -322.1, 38.1)
O5: at (-1.608, 1.737, -0.854); force (-124.3, 248.8, 18.9)
C6: at (-1.038, -0.178, 0.451); force (24.3, 137.8, -113.7)
C7: at (-0.143, -0.573, -0.495); force (-114.9, 115.0, 107.3)
C8: at (0.690, -1.763, -0.255); force (0.8, 371.0, -661.6)
O9: at (0.629, -2.323, 0.728); force (22.3, -428.0, 646.0)
C10: at (1.538, -2.172, -1.473); force (145.1, 239.6, 153.8)
N11: at (2.279, -3.336, -1.263); force (124.0, -236.1, 87.9)
H12: at (0.654, 1.522, 1.941); force (-8.7, -62.3, 28.3)
H13: at (0.484, 3.250, 2.125); force (-31.9, -9.0, -2.4)
H14: at (0.512, 2.546, 0.424); force (-132.7, -41.8, 255.1)
H15: at (-2.946, 0.747, 0.475); force (86.3, 81.4, -36.3)
H16: at (-2.018, 2.672, -0.691); force (95.1, -157.1, -52.6)
H17: at (-1.217, -0.740, 1.346); force (15.0, -37.9, 24.4)
H18: at (0.016, 0.006, -1.389); force (-12.5, 17.5, -12.3)
H19: at (2.273, -1.327, -1.732); force (-107.6, -81.9, 49.1)
H20: at (0.880, -2.190, -2.293); force (-77.1, -47.2, -117.5)
H21: at (1.659, -4.133, -1.076); force (39.8, 44.6, -11.1)
H22: at (2.919, -3.298, -0.430); force (-106.7, 26.1, -121.5)

# CN(C)[C@@](C)(N)C#N

Energy above the relaxed shape: 205.0 kJ/mol

C1: at (0.591, 1.881, -0.091); force (439.1, -314.0, -105.6)
N2: at (0.677, 0.296, -0.335); force (-74.9, 259.9, 634.5)
C3: at (0.537, 0.009, -1.647); force (246.0, 225.7, -360.0)
C4: at (-0.402, -0.348, 0.653); force (170.9, -26.9, -415.8)
C5: at (-0.441, -1.866, 0.313); force (48.3, 153.7, 7.5)
N6: at (-0.029, -0.004, 1.962); force (378.7, 28.3, 19.6)
C7: at (-1.715, 0.214, 0.220); force (319.8, -121.1, 199.7)
N8: at (-2.755, 0.647, 0.133); force (-313.5, 131.2, -77.4)
H9: at (1.588, 2.194, -0.620); force (-202.3, -9.3, 69.4)
H10: at (0.754, 2.074, 0.966); force (-74.7, 7.2, -17.8)
H11: at (-0.267, 2.178, -0.603); force (-134.7, 116.2, -37.3)
H12: at (-0.408, 0.303, -2.078); force (-41.8, 14.3, -65.9)
H13: at (0.771, -0.983, -1.802); force (6.2, -222.4, -66.8)
H14: at (1.498, 0.572, -2.235); force (-268.7, -115.5, 122.8)
H15: at (-0.992, -2.314, 1.159); force (12.4, -47.3, -106.1)
H16: at (-0.761, -1.929, -0.731); force (-97.1, -61.4, 57.1)
H17: at (0.597, -2.158, 0.208); force (27.3, -39.8, 75.9)
H18: at (-0.681, -0.343, 2.567); force (-229.9, -84.5, 212.0)
H19: at (0.903, -0.468, 2.301); force (-210.9, 105.5, -145.8)

# C=C[C@H](C[C@H](C=C)C(=O)OC)C(=O)OC

Energy above the relaxed shape: 45.5 kJ/mol

C1: at (2.664, -2.422, 1.592); force (-107.8, 34.4, 14.7)
C2: at (1.427, -1.917, 1.561); force (-51.8, -126.0, 197.4)
C3: at (0.825, -1.127, 0.477); force (188.5, 86.5, -176.0)
C4: at (0.387, 0.238, 0.958); force (179.3, 113.5, 69.7)
C5: at (-0.120, 1.174, -0.149); force (-101.6, -43.4, 53.9)
C6: at (0.914, 1.499, -1.147); force (33.9, -92.1, -269.0)
C7: at (0.857, 1.043, -2.451); force (79.1, 134.7, 231.0)
C8: at (-0.600, 2.440, 0.514); force (197.3, 181.5, 125.7)
O9: at (0.170, 3.244, 1.086); force (-181.0, -178.1, -126.1)
O10: at (-1.909, 2.609, 0.424); force (-36.7, 48.2, 39.0)
C11: at (-2.400, 3.828, 1.064); force (10.8, -95.7, 71.7)
C12: at (-0.314, -1.868, -0.115); force (-103.5, -3.0, 19.9)
O13: at (-1.423, -1.881, 0.376); force (30.6, -21.0, -30.1)
O14: at (0.024, -2.498, -1.239); force (-69.4, -63.1, -26.1)
C15: at (-1.053, -3.309, -1.800); force (-17.3, 157.0, -46.3)
H16: at (3.022, -3.004, 2.416); force (7.9, -14.3, 22.2)
H17: at (3.291, -2.247, 0.767); force (89.9, 12.2, -76.9)
H18: at (0.738, -2.170, 2.418); force (68.2, 43.5, -86.1)
H19: at (1.607, -1.001, -0.349); force (-93.5, -13.8, 100.2)
H20: at (1.275, 0.762, 1.455); force (-102.4, -74.6, -59.4)
H21: at (-0.348, 0.107, 1.727); force (-58.7, 2.6, 33.7)
H22: at (-0.995, 0.686, -0.599); force (22.6, 20.8, -15.9)
H23: at (1.769, 2.076, -0.807); force (-12.6, -2.1, -3.5)
H24: at (0.028, 0.472, -2.802); force (-36.4, -29.1, -17.6)
H25: at (1.660, 1.302, -3.136); force (-20.7, -14.0, 4.7)
H26: at (-1.962, 4.664, 0.558); force (18.9, 46.9, -3.7)
H27: at (-2.132, 3.821, 2.153); force (-20.9, 5.9, -107.6)
H28: at (-3.477, 3.797, 0.921); force (12.4, 0.9, 5.5)
H29: at (-1.356, -4.072, -1.115); force (-17.3, -29.3, 40.9)
H30: at (-0.632, -3.718, -2.694); force (23.5, -33.4, -34.7)
H31: at (-1.915, -2.657, -2.091); force (68.4, -55.7, 48.9)